Relaxed molecules, computed positions (bohr). Atoms in the order of the SMILES, hydrogens last

| atom | x (bohr) | y (bohr) | z (bohr) |
| --- | --- | --- | --- |
| C1 | -0.669 | -0.447 | 3.413 |
| C2 | 0.771 | 0.040 | 1.014 |
| O3 | 1.746 | -2.113 | -0.154 |
| O4 | -0.296 | -3.881 | -0.563 |
| O5 | -0.926 | 1.395 | -0.613 |
| C6 | -0.059 | 2.080 | -2.896 |
| F7 | -1.568 | 3.845 | -3.813 |
| F8 | -0.063 | 0.149 | -4.541 |
| F9 | 2.290 | 2.986 | -2.833 |
| H10 | -2.363 | -1.527 | 3.008 |
| H11 | 0.525 | -1.506 | 4.703 |
| H12 | -1.188 | 1.343 | 4.276 |
| H13 | 2.464 | 1.172 | 1.317 |
| H14 | -0.666 | -3.536 | -2.317 |

Bonds of each atom but hydrogen, with their lengths:
C1: C2 2.840, H10 2.049, H11 2.052, H12 2.054
C2: C1 2.840, O3 2.636, O5 2.713, H13 2.059
O3: C2 2.636, O4 2.732
O4: O3 2.732, H14 1.825
O5: C2 2.713, C6 2.536
C6: O5 2.536, F7 2.497, F8 2.537, F9 2.518
F7: C6 2.497
F8: C6 2.537
F9: C6 2.518

C2 [C@@H]: H13, O3, O5 clockwise seen from C1

SMILES: C[C@@H](OO)OC(F)(F)F


| atom | x (bohr) | y (bohr) | z (bohr) |
| --- | --- | --- | --- |
| C1 | -2.024 | 7.468 | -0.327 |
| C2 | -0.886 | 4.861 | -0.323 |
| O3 | 1.364 | 4.525 | -0.624 |
| C4 | -2.714 | 2.755 | 0.069 |
| C5 | -2.162 | 0.278 | 0.206 |
| C6 | 0.337 | -0.867 | 0.009 |
| N7 | 0.512 | -3.268 | 0.175 |
| C8 | 3.022 | -4.373 | -0.017 |
| C9 | 2.918 | -7.232 | 0.267 |
| O10 | 4.776 | -8.525 | 0.166 |
| O11 | 0.606 | -8.177 | 0.638 |
| H12 | -3.418 | 7.620 | -1.836 |
| H13 | -3.013 | 7.806 | 1.450 |
| H14 | -0.552 | 8.870 | -0.588 |
| H15 | -4.673 | 3.310 | 0.264 |
| H16 | -3.683 | -1.058 | 0.497 |
| H17 | 1.963 | 0.360 | -0.268 |
| H18 | 4.281 | -3.651 | 1.447 |
| H19 | 3.889 | -3.963 | -1.842 |
| H20 | -0.542 | -6.741 | 0.633 |

Bonds of each atom but hydrogen, with their lengths:
C1: C2 2.845, H12 2.060, H13 2.062, H14 2.050
C2: C1 2.845, O3 2.295, C4 2.816
O3: C2 2.295
C4: C2 2.816, C5 2.541, H15 2.045
C5: C4 2.541, C6 2.756, H16 2.045
C6: C5 2.756, N7 2.413, H17 2.056
N7: C6 2.413, C8 2.749
C8: N7 2.749, C9 2.875, H18 2.061, H19 2.062
C9: C8 2.875, O10 2.266, O11 2.525
O10: C9 2.266
O11: C9 2.525, H20 1.838

Double bonds: C2=O3, C4=C5, C6=N7, C9=O10

C4=C5 Z: C2 and C6 on the same side
C6=N7 E: C5 and C8 on opposite sides

SMILES: CC(=O)/C=C\C=N\CC(=O)O